Calculated geometry (gas phase, Å, at the energy minimum)

27
C9H14N2O2
H 2.9336 1.8530 1.5650
H -3.3901 0.6654 -0.0383
C 0.5648 1.2160 -0.1093
H -3.0486 -0.9832 0.4313
C -2.5775 -0.0354 0.1582
H -2.3591 -0.8938 -1.8374
H -0.5400 -1.2173 2.0453
O 2.2948 1.1929 1.2857
C 0.8984 -1.2071 -0.6049
H -1.5905 1.5506 1.2590
C -1.7829 0.4836 1.3930
H 0.1243 0.3700 2.4587
H 3.6436 -0.0060 -2.0026
C 1.7611 -0.6523 -1.7019
O 1.3311 -0.3743 -2.8037
C -1.7627 -0.3012 -1.1444
H -0.9766 -1.8609 0.0211
N 1.5323 1.9173 0.3436
H 3.2816 -0.4040 -0.3779
H -2.4317 0.4030 2.2665
C -0.4110 -0.1928 1.6943
H -0.0111 1.7379 -0.8624
C -0.5863 -1.0365 -0.5708
H -1.4859 0.6152 -1.6596
N 3.0761 -0.5263 -1.3555
C 0.2506 -0.1763 0.3321
H 1.2615 -2.1375 -0.1851

Structure: NC(=O)[C@@H]1[C@@H]2CCCC[C@@]12/C=N\O

27
C9H14N2O2
H -1.5981 1.0876 -1.4279
C 0.4150 1.8782 -1.2907
O 0.1356 1.1361 2.3172
H 2.5765 0.5211 1.0172
C -0.3589 0.0378 2.1353
H -2.1104 -4.0671 -1.6142
H -1.0702 -1.0777 -2.4192
H -1.1077 1.5719 0.1840
H 2.8330 0.2605 -0.6965
C 1.0581 -0.6092 -0.0014
H -1.7611 -1.3297 2.7911
H 1.4651 -1.5483 -0.3548
C -0.9713 -1.3448 -1.3682
H -0.3246 -1.8782 1.1234
C -0.3669 -0.3583 -0.4466
N -1.2391 -0.5068 3.0227
H 2.3697 2.5249 -0.6426
H 0.7581 1.4145 -2.2214
N -1.3548 -2.4905 -0.9656
H 0.0941 2.8914 -1.5350
O -1.8452 -3.2504 -2.0416
C 1.5437 1.9176 -0.2709
C -0.7609 1.0860 -0.7284
C -0.0749 -0.8379 0.9671
H -1.5539 0.0734 3.7787
H 1.1730 2.3827 0.6396
C 2.0761 0.5151 0.0488

Structure: NC(=O)[C@@H]1[C@@H]2CCCC[C@]12/C=N/O

27
C9H14N2O2
H 1.6083 0.8810 0.7333
H -1.7889 2.4605 0.6044
C -1.1048 1.7649 1.0786
C -0.9324 -0.7237 0.6549
N 0.9050 -1.6984 1.8073
H -1.6809 -0.7632 1.4372
O -0.0109 1.1003 2.8988
H 1.5454 -2.4394 2.0241
C 0.4227 0.1062 -2.4206
H 0.0180 1.4113 3.8063
C -0.4841 0.6720 0.2891
H 0.8307 -0.3808 -3.3066
C 0.0430 -1.8593 0.7722
H -2.4180 0.1871 -0.6426
H -0.6710 -1.6781 -1.9339
C 0.9482 0.9668 -0.1309
H 0.8422 -0.8802 2.3876
C -1.3786 -0.1179 -0.6467
N -0.9116 2.0188 2.3153
H 0.9793 2.0135 -0.4474
H -1.6330 -0.4512 -2.7381
C -0.8557 -0.6064 -1.9902
C 1.4448 0.1099 -1.2929
H 1.6360 -0.9150 -0.9707
H 0.1968 1.1409 -2.6969
O 0.0524 -2.8355 0.0449
H 2.3970 0.5157 -1.6365

Structure: NC(=O)[C@@H]1[C@@H]2CCCC[C@]12/C=N\O

16
C4H6N2O2S2
C -0.3210 0.1171 0.4753
H 0.7125 3.6923 -1.4471
H 1.8328 2.4535 -1.6620
C -1.4483 0.8162 0.7527
C 0.2474 -2.4745 -0.2451
O -1.1926 -1.8694 1.8462
H 0.5155 -3.4591 0.1312
H -2.2765 0.5195 1.3714
S -1.3673 2.3366 -0.0489
S 0.0079 -1.4626 1.1775
H -0.6783 -2.5156 -0.8112
C 0.1887 1.8851 -0.6927
O 1.2468 -1.4000 1.8889
H 1.0582 -2.0521 -0.8317
N 0.8628 2.7052 -1.5621
N 0.6115 0.7078 -0.3425

Structure: CS(=O)(=O)c1csc(N)n1